Computed acidities (gas phase, 298.15 K, from a machine-learned potential, ±0.02 eV)

CC=NCS:

ion formed	atom	deprotonation enthalpy (eV)
CC=NC[S-]	S	15.270

CC(=O)OC1C=CC(CCO)C=C1:

ion formed	atom	deprotonation enthalpy (eV)
[CH2-]C(=O)OC1C=CC(CCO)C=C1	C	15.917
CC(=O)OC1C=CC(CC[O-])C=C1	O	15.947

O=[N+]([O-])C1CCN(S)CC1:

ion formed	atom	deprotonation enthalpy (eV)
O=[N+]([O-])C1CCN([S-])CC1	S	14.917
O=[N+]([O-])[C-]1CCN(S)CC1	C	15.240